Computed reaction enthalpies from bond strengths (gas phase, 298.15 K, bond dissociation enthalpies in kcal/mol, machine-learned potential, ±0.4 kcal/mol)

CC(C)(C)COO + water (O) → methanol (CO) + CC(C)COO: ΔH 16.8 kcal/mol
  broken: C-C in CC(C)(C)COO 87.3, O-H in water (O) 118.6
  formed: C-O in methanol (CO) 91.8, C-H in CC(C)COO 97.3

COCOO + hydrogen chloride (Cl) → OOCOCCl + hydrogen ([H][H]): ΔH 12.7 kcal/mol
  broken: C-H in COCOO 97.3, Cl-H in hydrogen chloride (Cl) 103.0
  formed: C-Cl in OOCOCCl 83.5, H-H in hydrogen ([H][H]) 104.1